Bond lengths and angles (calculated, gas phase, atoms numbered as in the SMILES, hydrogens last):

C#CC[C@@H](O)c1ccc(C)cc1

bond	length (Å)
C1#C2	1.206
C2-C3	1.461
C3-C4	1.537
C4-O5	1.415
C4-C6	1.503
C6:C7	1.391
C7:C8	1.390
C8:C9	1.393
C9-C10	1.503
C9:C11	1.395
C11:C12	1.389
C12:C6	1.393

angle	value (degrees)
C1-C2-C3	175.9
C2-C3-C4	110.9
C3-C4-O5	110.4
C3-C4-C6	110.3
O5-C4-C6	108.8
C4-C6-C7	120.1
C4-C6-C12	120.9
C7-C6-C12	118.9
C6-C7-C8	120.6
C7-C8-C9	120.9
C8-C9-C10	120.9
C8-C9-C11	118.1
C10-C9-C11	120.9
C9-C11-C12	121.2

C#CCC[C@@H](O)CC#C

bond	length (Å)
C1#C2	1.206
C2-C3	1.462
C3-C4	1.530
C4-C5	1.513
C5-O6	1.418
C5-C7	1.530
C7-C8	1.461
C8#C9	1.206

angle	value (degrees)
C1-C2-C3	178.3
C2-C3-C4	112.3
C3-C4-C5	112.5
C4-C5-O6	106.9
C4-C5-C7	111.3
O6-C5-C7	110.7
C5-C7-C8	110.8
C7-C8-C9	176.0

C#CCC[C@@H](O)CO

bond	length (Å)
C1#C2	1.206
C2-C3	1.464
C3-C4	1.532
C4-C5	1.523
C5-O6	1.423
C5-C7	1.516
C7-O8	1.413

angle	value (degrees)
C1-C2-C3	178.7
C2-C3-C4	113.9
C3-C4-C5	114.0
C4-C5-O6	112.5
C4-C5-C7	112.1
O6-C5-C7	104.8
C5-C7-O8	111.5